Calculated conformers (gas phase, atoms numbered as in the SMILES, hydrogens last, machine-learned potential, ±0.4 kJ/mol)

CC(=O)C(=O)/C=C\[C@@H](O)P(C)C

conformer: shape | energy above the lowest (kJ/mol)
- 1: C1-C2-C4-O5 6°; C2-C4-C6-C7 175°; C6-C7-C8-O9 -27°; C7-C8-O9-H19 45°; C7-C8-P10-C11 -80°; hydrogen bond O9-H···O5 1.75 Å | 0.0
- 2: C1-C2-C4-O5 -7°; C2-C4-C6-C7 -170°; C6-C7-C8-O9 148°; C7-C8-O9-H19 171°; C7-C8-P10-C11 -42° | 3.8
- 3: C1-C2-C4-O5 2°; C2-C4-C6-C7 -179°; C6-C7-C8-O9 -38°; C7-C8-O9-H19 55°; C7-C8-P10-C11 163°; hydrogen bond O9-H···O5 1.78 Å | 5.4
- 4: C1-C2-C4-O5 6°; C2-C4-C6-C7 175°; C6-C7-C8-O9 -30°; C7-C8-O9-H19 47°; C7-C8-P10-C11 -56°; hydrogen bond O9-H···O5 1.76 Å | 7.8

CC(=O)C(=O)/C=C\[C@@H](O)[SiH3]

- 1: C1-C2-C4-O5 2°; C2-C4-C6-C7 177°; C6-C7-C8-O9 -33°; C7-C8-O9-H17 54°; hydrogen bond O9-H···O5 1.78 Å | 0.0
- 2: C1-C2-C4-O5 -5°; C2-C4-C6-C7 -173°; C6-C7-C8-O9 159°; C7-C8-O9-H17 -72° | 1.0
- 3: C1-C2-C4-O5 -4°; C2-C4-C6-C7 -173°; C6-C7-C8-O9 160°; C7-C8-O9-H17 -178° | 1.9